Computed electron affinities of radicals (gas phase, 298.15 K, ±0.02 eV)

radical: anion | electron affinity (eV)
- NC(=O)[C](O)CC=O: NC(=O)[C-](O)CC=O | 1.485
- CS(=O)[C](O)CC=O: CS(=O)[C-](O)CC=O | 1.558
- N#C[CH]C(O)CC=O: N#C[CH-]C(O)CC=O | 2.147
- COCC(O)[CH]C=O: COCC(O)[CH-]C=O | 2.265
- CC(C)C(O)[CH]C=O: CC(C)C(O)[CH-]C=O | 2.336
- CC(C)(C)C(O)[CH]C=O: CC(C)(C)C(O)[CH-]C=O | 2.353
- [CH2]S(=O)C(O)CC=O: [CH2-]S(=O)C(O)CC=O | 2.421
- CC(C)C([O])CC=O: CC(C)C([O-])CC=O | 2.475
- COC(O)[CH]C=O: COC(O)[CH-]C=O | 2.494
- COCC([O])CC=O: COCC([O-])CC=O | 2.499
- CC(C)(C)C([O])CC=O: CC(C)(C)C([O-])CC=O | 2.520
- CSC(O)[CH]C=O: CSC(O)[CH-]C=O | 2.543
- NC(=O)C(O)[CH]C=O: NC(=O)C(O)[CH-]C=O | 2.626
- N#CCC(O)[CH]C=O: N#CCC(O)[CH-]C=O | 2.761
- CS(=O)C(O)[CH]C=O: CS(=O)C(O)[CH-]C=O | 2.790
- COC([O])CC=O: COC([O-])CC=O | 2.816
- CSC([O])CC=O: CSC([O-])CC=O | 2.956
- NC(=O)C([O])CC=O: NC(=O)C([O-])CC=O | 2.959
- N#CCC([O])CC=O: N#CCC([O-])CC=O | 3.024
- [NH]C(=O)C(O)CC=O: [NH-]C(=O)C(O)CC=O | 3.657